## Computed reaction enthalpies from bond strengths (gas phase, 298.15 K, bond dissociation enthalpies in kJ/mol, ±3 kJ/mol)

CCOC1NC(CCCl)CCC1C(C)(C)C + Cl (hydrogen chloride) → ClCCl (dichloromethane) + CCOC1NC(C)CCC1C(C)(C)C: ΔH 58.4 kJ/mol
  broken: C-C in CCOC1NC(CCCl)CCC1C(C)(C)C 374.6, Cl-H in Cl (hydrogen chloride) 431.1
  formed: C-Cl in ClCCl (dichloromethane) 329.8, C-H in CCOC1NC(C)CCC1C(C)(C)C 417.5